## Deprotonation enthalpy by substituent, calculated (isolated molecules, 298.15 K, ±0.6 kcal/mol)

| substituent | molecule | product | deprotonation enthalpy (kcal/mol) |
| --- | --- | --- | --- |
| nitro | O=[N+]([O-])CNS(=O)(=O)c1ccccc1 | O=[N+]([O-])[CH-]NS(=O)(=O)c1ccccc1 | 338.8 |
| formyl | O=CCNS(=O)(=O)c1ccccc1 | O=C[CH-]NS(=O)(=O)c1ccccc1 | 340.4 |
| methylsulfonyl | CS(=O)(=O)CNS(=O)(=O)c1ccccc1 | CS(=O)(=O)[CH-]NS(=O)(=O)c1ccccc1 | 350.4 |
| cyano | N#CCNS(=O)(=O)c1ccccc1 | N#C[CH-]NS(=O)(=O)c1ccccc1 | 352.7 |
| carbamoyl | NC(=O)CNS(=O)(=O)c1ccccc1 | NC(=O)[CH-]NS(=O)(=O)c1ccccc1 | 353.0 |